## Tautomeric equilibria, computed (gas phase, 298.15 K, from a machine-learned potential, ±2 kJ/mol)

tautomer A,tautomer B,ΔH (A to B) (kJ/mol),ΔG (A to B) (kJ/mol)
O=[N+]([O-])c1ccc(C=C(O)F)cc1,O=C(F)Cc1ccc([N+](=O)[O-])cc1,-78,-78